**Conformers, calculated (isolated molecules, atoms numbered as in the SMILES, hydrogens last, ±0.004 eV)**

**CSc1cccc(/C=C\CC(C)C)c1**

{"conformer": "1", "shape": "C1-S2-C3-C4 178°; C6-C7-C8-C9 -143°; C8-C9-C10-C11 138°; C9-C10-C11-C12 175°", "relative_energy_ev": 0.000}
{"conformer": "2", "shape": "C1-S2-C3-C4 -2°; C6-C7-C8-C9 139°; C8-C9-C10-C11 -134°; C9-C10-C11-C12 63°", "relative_energy_ev": 0.007}
{"conformer": "3", "shape": "C1-S2-C3-C4 -178°; C6-C7-C8-C9 40°; C8-C9-C10-C11 132°; C9-C10-C11-C12 172°", "relative_energy_ev": 0.011}
{"conformer": "4", "shape": "C1-S2-C3-C4 -176°; C6-C7-C8-C9 146°; C8-C9-C10-C11 -143°; C9-C10-C11-C12 168°", "relative_energy_ev": 0.032}

**CSC/N=C/COC(C)=O**

{"conformer": "1", "shape": "C1-S2-C3-N4 68°; S2-C3-N4-C5 -110°; N4-C5-C6-O7 -122°; C5-C6-O7-C8 -80°; C6-O7-C8-C9 -177°", "relative_energy_ev": 0.000}
{"conformer": "2", "shape": "C1-S2-C3-N4 -65°; S2-C3-N4-C5 -114°; N4-C5-C6-O7 -1°; C5-C6-O7-C8 77°; C6-O7-C8-C9 -171°", "relative_energy_ev": 0.010}
{"conformer": "3", "shape": "C1-S2-C3-N4 -67°; S2-C3-N4-C5 -113°; N4-C5-C6-O7 131°; C5-C6-O7-C8 81°; C6-O7-C8-C9 178°", "relative_energy_ev": 0.013}
{"conformer": "4", "shape": "C1-S2-C3-N4 66°; S2-C3-N4-C5 113°; N4-C5-C6-O7 -135°; C5-C6-O7-C8 -173°; C6-O7-C8-C9 -180°", "relative_energy_ev": 0.025}
{"conformer": "5", "shape": "C1-S2-C3-N4 67°; S2-C3-N4-C5 119°; N4-C5-C6-O7 138°; C5-C6-O7-C8 174°; C6-O7-C8-C9 180°", "relative_energy_ev": 0.030}